Computed acidities (isolated molecules, 298.15 K, from a machine-learned potential, ±1.9 kJ/mol)

**CC#CC(=O)O**

ion formed: atom, deprotonation enthalpy (kJ/mol)
CC#CC(=O)[O-]: O, 1420

**CC(=O)C=C(C)CCl**

[CH2-]C(=O)C=C(C)CCl: C, 1493

**SCN=CCC1CC1**

[S-]CN=CCC1CC1: S, 1465